Calculated effects of one substituent (isolated molecules)

**Length of the C=O bond**

{"substituent": "mercapto", "molecule": "O=C(CB(O)O)NCS", "length_of_the_c_o_bond_angstrom": 1.230}
{"substituent": "2-thienyl", "molecule": "O=C(CB(O)O)NCc1cccs1", "length_of_the_c_o_bond_angstrom": 1.230}
{"substituent": "H", "molecule": "CNC(=O)CB(O)O", "length_of_the_c_o_bond_angstrom": 1.231}
{"substituent": "fluoromethyl", "molecule": "O=C(CB(O)O)NCCF", "length_of_the_c_o_bond_angstrom": 1.231}
{"substituent": "4-nitrophenyl", "molecule": "O=C(CB(O)O)NCc1ccc([N+](=O)[O-])cc1", "length_of_the_c_o_bond_angstrom": 1.231}
{"substituent": "phenyl", "molecule": "O=C(CB(O)O)NCc1ccccc1", "length_of_the_c_o_bond_angstrom": 1.231}
{"substituent": "methoxymethyl", "molecule": "COCCNC(=O)CB(O)O", "length_of_the_c_o_bond_angstrom": 1.232}

**Length of the N:O bond**

{"substituent": "H", "molecule": "Oc1ccon1", "length_of_the_n_o_bond_angstrom": 1.397}
{"substituent": "nitro", "molecule": "O=[N+]([O-])c1cc(O)no1", "length_of_the_n_o_bond_angstrom": 1.397}
{"substituent": "isopropyl", "molecule": "CC(C)c1cc(O)no1", "length_of_the_n_o_bond_angstrom": 1.401}
{"substituent": "hydroxymethyl", "molecule": "OCc1cc(O)no1", "length_of_the_n_o_bond_angstrom": 1.402}
{"substituent": "acetamido", "molecule": "CC(=O)Nc1cc(O)no1", "length_of_the_n_o_bond_angstrom": 1.410}
{"substituent": "fluoro", "molecule": "Oc1cc(F)on1", "length_of_the_n_o_bond_angstrom": 1.413}
{"substituent": "amino", "molecule": "Nc1cc(O)no1", "length_of_the_n_o_bond_angstrom": 1.415}
{"substituent": "hydroxy", "molecule": "Oc1cc(O)on1", "length_of_the_n_o_bond_angstrom": 1.417}

**Length of the O-Si bond**

{"substituent": "phenoxy", "molecule": "[SiH3]CO[SiH2]Oc1ccccc1", "length_of_the_o_si_bond_angstrom": 1.631}
{"substituent": "4-nitrophenyl", "molecule": "O=[N+]([O-])c1ccc([SiH2]OC[SiH3])cc1", "length_of_the_o_si_bond_angstrom": 1.637}
{"substituent": "2-thienyl", "molecule": "[SiH3]CO[SiH2]c1cccs1", "length_of_the_o_si_bond_angstrom": 1.639}
{"substituent": "H", "molecule": "[SiH3]CO[SiH3]", "length_of_the_o_si_bond_angstrom": 1.639}
{"substituent": "4-chlorophenyl", "molecule": "[SiH3]CO[SiH2]c1ccc(Cl)cc1", "length_of_the_o_si_bond_angstrom": 1.641}
{"substituent": "allyl", "molecule": "C=CC[SiH2]OC[SiH3]", "length_of_the_o_si_bond_angstrom": 1.642}
{"substituent": "isopropenyl", "molecule": "C=C(C)[SiH2]OC[SiH3]", "length_of_the_o_si_bond_angstrom": 1.644}
{"substituent": "ethyl", "molecule": "CC[SiH2]OC[SiH3]", "length_of_the_o_si_bond_angstrom": 1.645}